Enthalpies of isomers (calculated, gas phase, 298.15 K)

C11H14O (±0.5 kcal/mol)

isomer	enthalpy above the lowest of these (kcal/mol)
OCCC/C=C/c1ccccc1	0.0
C=C(C)c1ccc(C2CCC2)o1	22.7
Cc1cccc(OCC2CC2)c1	12.6
CC#C[C@H]1C[C@H]1/C=C\CC(C)=O	53.9
C#C[C@H]1CCC=C[C@H]1CC(C)=O	31.8

C8H16N2O2 (±0.2 kcal/mol)

isomer	enthalpy above the lowest of these (kcal/mol)
CN(C)[C@H]1CCCC[C@H]1[N+](=O)[O-]	2.8
CN(C)[C@H]1CCCC[C@@H]1[N+](=O)[O-]	0.0

C13H29N3O3Si (±0.9 kcal/mol)

isomer	enthalpy above the lowest of these (kcal/mol)
CC(=O)N[C@H](N)[C@H]1O[C@@H]([Si](C)(C)C)COC[C@@H]1N(C)C	28.0
CC[Si@](C)(CCCN)O[C@H](C)N(CC(N)=O)C1(O)CC1	0.0

C11H12O (±0.2 kcal/mol)

isomer	enthalpy above the lowest of these (kcal/mol)
CO/C=C/C=C/c1ccccc1	0.0
CO/C=C\C=C\c1ccccc1	1.2
CO/C=C/C=C\c1ccccc1	1.8
CO/C=C\C=C/c1ccccc1	3.5

C13H13F3N4O4 (±0.3 kcal/mol)

isomer	enthalpy above the lowest of these (kcal/mol)
C#C[C@]1(Oc2nncc(C(F)(F)F)n2)CON(C(C)=O)[C@H]1CCO	3.8
C#C[C@]1(Oc2nncc(C(F)(F)F)n2)CON(C(C)=O)[C@@H]1CCO	0.0

C6H5BrN2O3 (±0.5 kcal/mol)

isomer	enthalpy above the lowest of these (kcal/mol)
O=[N+]([O-])c1cc(NO)ccc1Br	106.6
COc1nc(C(=O)O)ncc1Br	0.0
OCCC#COc1nc(Br)no1	100.2
O=C(O)c1cnc(NO)c(Br)c1	23.3
COC(=O)c1c(Br)n[nH]c1C=O	18.7

C6H13N2P (±0.19 kcal/mol)

isomer	enthalpy above the lowest of these (kcal/mol)
CP(C)/C=C\C=N\CN	0.9
CP(C)/C=C/C=N\CN	4.2
CP(C)/C=C/C=N/CN	0.0
CP(C)/C=C\C=N/CN	5.0

C8H11NO2 (±0.2 kcal/mol)

isomer	enthalpy above the lowest of these (kcal/mol)
C#CC[C@H](O)/C=C/NC(C)=O	2.4
C#CC[C@H](O)/C=C\NC(C)=O	0.0